Enthalpies of homolysis, calculated (isolated molecules, 298.15 K, ±2 kJ/mol)

**O=C=CC=CF**

{"bond": "C-H", "radicals_formed": "O=C=[C]C=CF + [H]", "enthalpy_of_homolysis_kj_per_mol": 399.3}
{"bond": "C-H", "radicals_formed": "O=C=C[C]=CF + [H]", "enthalpy_of_homolysis_kj_per_mol": 451.7}
{"bond": "C-C", "radicals_formed": "[CH]=C=O + [CH]=CF", "enthalpy_of_homolysis_kj_per_mol": 461.6}
{"bond": "C-H", "radicals_formed": "O=C=CC=[C]F + [H]", "enthalpy_of_homolysis_kj_per_mol": 480.7}
{"bond": "C-F", "radicals_formed": "[CH]=CC=C=O + [F]", "enthalpy_of_homolysis_kj_per_mol": 521.9}

**O=C=CC=CO**

{"bond": "O-H", "radicals_formed": "[O]C=CC=C=O + [H]", "enthalpy_of_homolysis_kj_per_mol": 306.4}
{"bond": "C-H", "radicals_formed": "O=C=[C]C=CO + [H]", "enthalpy_of_homolysis_kj_per_mol": 363.1}
{"bond": "C-H", "radicals_formed": "O=C=C[C]=CO + [H]", "enthalpy_of_homolysis_kj_per_mol": 441.2}
{"bond": "C-C", "radicals_formed": "[CH]=C=O + [CH]=CO", "enthalpy_of_homolysis_kj_per_mol": 450.0}
{"bond": "C-O", "radicals_formed": "[CH]=CC=C=O + [OH]", "enthalpy_of_homolysis_kj_per_mol": 458.6}
{"bond": "C-H", "radicals_formed": "O=C=CC=[C]O + [H]", "enthalpy_of_homolysis_kj_per_mol": 460.5}

**O=C=CC=COC(F)(F)F**

{"bond": "C-O", "radicals_formed": "[O]C=CC=C=O + F[C](F)F", "enthalpy_of_homolysis_kj_per_mol": 290.7}
{"bond": "C-H", "radicals_formed": "O=C=[C]C=COC(F)(F)F + [H]", "enthalpy_of_homolysis_kj_per_mol": 399.5}
{"bond": "C-H", "radicals_formed": "O=C=C[C]=COC(F)(F)F + [H]", "enthalpy_of_homolysis_kj_per_mol": 453.9}
{"bond": "C-C", "radicals_formed": "[CH]=C=O + [CH]=COC(F)(F)F", "enthalpy_of_homolysis_kj_per_mol": 462.8}
{"bond": "C-O", "radicals_formed": "[CH]=CC=C=O + [O]C(F)(F)F", "enthalpy_of_homolysis_kj_per_mol": 463.4}
{"bond": "C-H", "radicals_formed": "O=C=CC=[C]OC(F)(F)F + [H]", "enthalpy_of_homolysis_kj_per_mol": 476.5}
{"bond": "C-F", "radicals_formed": "O=C=CC=CO[C](F)F + [F]", "enthalpy_of_homolysis_kj_per_mol": 534.7}

**O=C=CC=COc1ccccc1**

{"bond": "C-O", "radicals_formed": "[O]C=CC=C=O + [c]1ccccc1", "enthalpy_of_homolysis_kj_per_mol": 287.0}
{"bond": "C-O", "radicals_formed": "[CH]=CC=C=O + [O]c1ccccc1", "enthalpy_of_homolysis_kj_per_mol": 339.9}
{"bond": "C-H", "radicals_formed": "O=C=[C]C=COc1ccccc1 + [H]", "enthalpy_of_homolysis_kj_per_mol": 388.6}
{"bond": "C-H", "radicals_formed": "O=C=C[C]=COc1ccccc1 + [H]", "enthalpy_of_homolysis_kj_per_mol": 454.9}
{"bond": "C-C", "radicals_formed": "[CH]=C=O + [CH]=COc1ccccc1", "enthalpy_of_homolysis_kj_per_mol": 462.8}
{"bond": "C-H", "radicals_formed": "O=C=CC=[C]Oc1ccccc1 + [H]", "enthalpy_of_homolysis_kj_per_mol": 462.8}
{"bond": "C-H", "radicals_formed": "O=C=CC=COc1c[c]ccc1 + [H]", "enthalpy_of_homolysis_kj_per_mol": 470.9}
{"bond": "C-H", "radicals_formed": "O=C=CC=COc1[c]cccc1 + [H]", "enthalpy_of_homolysis_kj_per_mol": 472.9}
{"bond": "C-H", "radicals_formed": "O=C=CC=COc1cc[c]cc1 + [H]", "enthalpy_of_homolysis_kj_per_mol": 475.4}

**O=C=CC=CS**

{"bond": "S-H", "radicals_formed": "O=C=CC=C[S] + [H]", "enthalpy_of_homolysis_kj_per_mol": 311.0}
{"bond": "C-S", "radicals_formed": "[CH]=CC=C=O + [SH]", "enthalpy_of_homolysis_kj_per_mol": 369.0}
{"bond": "C-H", "radicals_formed": "O=C=[C]C=CS + [H]", "enthalpy_of_homolysis_kj_per_mol": 376.2}
{"bond": "C-H", "radicals_formed": "O=C=C[C]=CS + [H]", "enthalpy_of_homolysis_kj_per_mol": 440.8}
{"bond": "C-H", "radicals_formed": "O=C=CC=[C]S + [H]", "enthalpy_of_homolysis_kj_per_mol": 441.3}
{"bond": "C-C", "radicals_formed": "[CH]=C=O + [CH]=CS", "enthalpy_of_homolysis_kj_per_mol": 450.8}

**O=C=CC=C[N+](=O)[O-]**

{"bond": "C-N", "radicals_formed": "[CH]=CC=C=O + O=[N+][O-]", "enthalpy_of_homolysis_kj_per_mol": 308.8}
{"bond": "C-H", "radicals_formed": "O=C=[C]C=C[N+](=O)[O-] + [H]", "enthalpy_of_homolysis_kj_per_mol": 421.4}
{"bond": "C-H", "radicals_formed": "O=C=C[C]=C[N+](=O)[O-] + [H]", "enthalpy_of_homolysis_kj_per_mol": 447.2}
{"bond": "C-C", "radicals_formed": "[CH]=C=O + [CH]=C[N+](=O)[O-]", "enthalpy_of_homolysis_kj_per_mol": 466.2}
{"bond": "C-H", "radicals_formed": "O=C=CC=[C][N+](=O)[O-] + [H]", "enthalpy_of_homolysis_kj_per_mol": 490.8}

**O=C=CC=Cc1ccc(Cl)cc1**

{"bond": "C-H", "radicals_formed": "O=C=[C]C=Cc1ccc(Cl)cc1 + [H]", "enthalpy_of_homolysis_kj_per_mol": 389.0}
{"bond": "C-Cl", "radicals_formed": "O=C=CC=Cc1cc[c]cc1 + [Cl]", "enthalpy_of_homolysis_kj_per_mol": 407.2}
{"bond": "C-H", "radicals_formed": "O=C=C[C]=Cc1ccc(Cl)cc1 + [H]", "enthalpy_of_homolysis_kj_per_mol": 441.7}
{"bond": "C-H", "radicals_formed": "O=C=CC=[C]c1ccc(Cl)cc1 + [H]", "enthalpy_of_homolysis_kj_per_mol": 442.4}
{"bond": "C-C", "radicals_formed": "[CH]=C=O + [CH]=Cc1ccc(Cl)cc1", "enthalpy_of_homolysis_kj_per_mol": 450.2}
{"bond": "C-H", "radicals_formed": "O=C=CC=Cc1[c]cc(Cl)cc1 + [H]", "enthalpy_of_homolysis_kj_per_mol": 468.5}
{"bond": "C-H", "radicals_formed": "O=C=CC=Cc1c[c]c(Cl)cc1 + [H]", "enthalpy_of_homolysis_kj_per_mol": 478.0}
{"bond": "C-C", "radicals_formed": "[CH]=CC=C=O + Clc1cc[c]cc1", "enthalpy_of_homolysis_kj_per_mol": 496.4}

**O=C=CC=Cc1ccccc1**

{"bond": "C-H", "radicals_formed": "O=C=[C]C=Cc1ccccc1 + [H]", "enthalpy_of_homolysis_kj_per_mol": 387.7}
{"bond": "C-H", "radicals_formed": "O=C=C[C]=Cc1ccccc1 + [H]", "enthalpy_of_homolysis_kj_per_mol": 441.9}
{"bond": "C-H", "radicals_formed": "O=C=CC=[C]c1ccccc1 + [H]", "enthalpy_of_homolysis_kj_per_mol": 442.5}
{"bond": "C-C", "radicals_formed": "[CH]=C=O + [CH]=Cc1ccccc1", "enthalpy_of_homolysis_kj_per_mol": 450.1}
{"bond": "C-H", "radicals_formed": "O=C=CC=Cc1[c]cccc1 + [H]", "enthalpy_of_homolysis_kj_per_mol": 467.5}
{"bond": "C-H", "radicals_formed": "O=C=CC=Cc1c[c]ccc1 + [H]", "enthalpy_of_homolysis_kj_per_mol": 470.5}
{"bond": "C-H", "radicals_formed": "O=C=CC=Cc1cc[c]cc1 + [H]", "enthalpy_of_homolysis_kj_per_mol": 473.0}
{"bond": "C-C", "radicals_formed": "[CH]=CC=C=O + [c]1ccccc1", "enthalpy_of_homolysis_kj_per_mol": 493.1}